# Conformers, computed (gas phase, atoms numbered as in the SMILES, hydrogens last, ±0.4 kJ/mol)

## NC(=O)[C@H](Br)CCO

conformer: shape | relative energy (kJ/mol)
1: H9-N1-C2-O3 174°; N1-C2-C4-Br5 27°; C2-C4-C6-C7 -64°; C4-C6-C7-O8 78°; C6-C7-O8-H16 -74°; hydrogen bond O8-H···O3 1.95 Å | 0.0
2: H9-N1-C2-O3 -165°; N1-C2-C4-Br5 -66°; C2-C4-C6-C7 -82°; C4-C6-C7-O8 50°; C6-C7-O8-H16 39°; hydrogen bond O8-H···O3 2.06 Å | 4.7
3: H9-N1-C2-O3 2°; N1-C2-C4-Br5 4°; C2-C4-C6-C7 -164°; C4-C6-C7-O8 56°; C6-C7-O8-H16 67° | 5.4
4: H9-N1-C2-O3 -13°; N1-C2-C4-Br5 -63°; C2-C4-C6-C7 -175°; C4-C6-C7-O8 57°; C6-C7-O8-H16 -175° | 6.2
5: H9-N1-C2-O3 8°; N1-C2-C4-Br5 37°; C2-C4-C6-C7 -58°; C4-C6-C7-O8 -174°; C6-C7-O8-H16 -174° | 11.3

## C=C[C@H](OC/C=C/C(=C)C)c1ccco1

1: C1-C2-C3-O4 -3°; C2-C3-O4-C5 162°; C3-O4-C5-C6 -80°; O4-C5-C6-C7 -7°; C6-C7-C8-C9 -179° | 0.0
2: C1-C2-C3-O4 6°; C2-C3-O4-C5 179°; C3-O4-C5-C6 -173°; O4-C5-C6-C7 5°; C6-C7-C8-C9 -180° | 0.3
3: C1-C2-C3-O4 138°; C2-C3-O4-C5 169°; C3-O4-C5-C6 179°; O4-C5-C6-C7 -3°; C6-C7-C8-C9 180° | 2.3
4: C1-C2-C3-O4 -125°; C2-C3-O4-C5 145°; C3-O4-C5-C6 63°; O4-C5-C6-C7 -124°; C6-C7-C8-C9 -178° | 2.8
5: C1-C2-C3-O4 -8°; C2-C3-O4-C5 -79°; C3-O4-C5-C6 165°; O4-C5-C6-C7 -125°; C6-C7-C8-C9 180° | 3.3

## C=C[C@H](OC/C=C\C(=C)C)c1ccco1

1: C1-C2-C3-O4 -122°; C2-C3-O4-C5 -177°; C3-O4-C5-C6 -64°; O4-C5-C6-C7 135°; C6-C7-C8-C9 -174° | 0.0
2: C1-C2-C3-O4 -124°; C2-C3-O4-C5 174°; C3-O4-C5-C6 -66°; O4-C5-C6-C7 123°; C6-C7-C8-C9 51° | 1.5
3: C1-C2-C3-O4 -119°; C2-C3-O4-C5 67°; C3-O4-C5-C6 68°; O4-C5-C6-C7 -137°; C6-C7-C8-C9 177° | 3.8
4: C1-C2-C3-O4 -122°; C2-C3-O4-C5 175°; C3-O4-C5-C6 -176°; O4-C5-C6-C7 -146°; C6-C7-C8-C9 -40° | 4.4
5: C1-C2-C3-O4 124°; C2-C3-O4-C5 162°; C3-O4-C5-C6 175°; O4-C5-C6-C7 85°; C6-C7-C8-C9 -179° | 7.6

## CC(C)(CF)[C@]1(S)CCCCCc2occc21

1: C1-C2-C4-F5 67°; C1-C2-C6-S7 -44°; C2-C6-S7-H26 -59° | 0.0
2: C1-C2-C4-F5 -64°; C1-C2-C6-S7 171°; C2-C6-S7-H26 -74° | 0.0
3: C1-C2-C4-F5 176°; C1-C2-C6-S7 44°; C2-C6-S7-H26 161° | 3.4
4: C1-C2-C4-F5 67°; C1-C2-C6-S7 -49°; C2-C6-S7-H26 158° | 4.9
5: C1-C2-C4-F5 152°; C1-C2-C6-S7 -65°; C2-C6-S7-H26 -74° | 23.1

## c1coc(NCc2ccc3ccccc3c2)c1

1: O3-C4-N5-C6 -164°; C4-N5-C6-C7 -74°; N5-C6-C7-C8 -41° | 0.0
2: O3-C4-N5-C6 168°; C4-N5-C6-C7 -58°; N5-C6-C7-C8 -38° | 3.2
3: O3-C4-N5-C6 165°; C4-N5-C6-C7 -62°; N5-C6-C7-C8 -57° | 3.2

## CC(C)(CF)[C@H](F)[P@](CCCl)N1CC[C@@H](NN)C1

1: C1-C2-C4-F5 61°; C1-C2-C6-F7 62°; C2-C6-P8-C9 -178°; C6-P8-C9-C10 172°; P8-C9-C10-Cl11 70° | 0.0
2: C1-C2-C4-F5 -55°; C1-C2-C6-F7 -52°; C2-C6-P8-C9 -175°; C6-P8-C9-C10 103°; P8-C9-C10-Cl11 -66° | 0.5
3: C1-C2-C4-F5 59°; C1-C2-C6-F7 -177°; C2-C6-P8-C9 179°; C6-P8-C9-C10 75°; P8-C9-C10-Cl11 62° | 2.1
4: C1-C2-C4-F5 60°; C1-C2-C6-F7 -172°; C2-C6-P8-C9 -160°; C6-P8-C9-C10 -37°; P8-C9-C10-Cl11 179° | 4.8
5: C1-C2-C4-F5 -173°; C1-C2-C6-F7 -179°; C2-C6-P8-C9 -180°; C6-P8-C9-C10 -164°; P8-C9-C10-Cl11 -60° | 7.5